Computed bonds broken and formed (isolated molecules, 298.15 K, bond dissociation enthalpies in kcal/mol, machine-learned potential, ±0.5 kcal/mol)

CCCc1ccc(C)cc1 + OO (hydrogen peroxide) → O (water) + Cc1ccc(CCCO)cc1
Broken: H-C in CCCc1ccc(C)cc1 101.5, O-O in OO (hydrogen peroxide) 50.1
Formed: H-O in O (water) 118.6, C-O in Cc1ccc(CCCO)cc1 94.7
ΔH = 151.6 - 213.3 = -61.7 kcal/mol